Electron affinities of radicals, computed (gas phase, 298.15 K, ±0.4 kcal/mol)

radical         anion            electron affinity (kcal/mol)
C1CC2SCC2[N]1   C1CC2SCC2[N-]1   28.1
C1CC2SCCC2[N]1  C1CC2SCCC2[N-]1  24.3